# Reaction thermochemistry, computed (isolated molecules, 298.15 K, machine-learned potential, ±3 kJ/mol)

reaction: type; heat of reaction (kJ/mol)
CC(=O)CC1CCC(C(C)=O)C1 + hydrogen cyanide (C#N) ⇌ CC(=O)C1CCC(CC(C)(O)C#N)C1: addition of hydrogen cyanide to the carbonyl group; -39.7
CC(=O)CC1CCC(C(C)=O)C1 + hydrogen ([H][H]) ⇌ CC(=O)CC1CCC(C(C)O)C1: hydrogenation of the C=O bond; -53.4
CC(=O)CC1CCC(C(C)=O)C1 + hydrogen cyanide (C#N) ⇌ CC(=O)CC1CCC(C(C)(O)C#N)C1: addition of hydrogen cyanide to the carbonyl group; -42.5
CC(=O)CC1CCC(C(C)=O)C1 + hydroxylamine (NO) ⇌ CC(=O)C1CCC(CC(C)=NO)C1 + water (O): oxime formation; -42.9
CC(=O)CC1CCC(C(C)=O)C1 + methanol (CO) ⇌ COC(C)(O)C1CCC(CC(C)=O)C1: addition of methanol to the carbonyl group; -32.9
CC(=O)CC1CCC(C(C)=O)C1 + methylamine (CN) ⇌ CN=C(C)CC1CCC(C(C)=O)C1 + water (O): imine formation with methylamine; 1.7
CC(=O)CC1CCC(C(C)=O)C1 + chlorine (ClCl) ⇌ CC(=O)CC1CC(C(C)=O)CC1Cl + hydrogen chloride (Cl): chlorination of a saturated carbon; -133.1
CC(=O)CC1CCC(C(C)=O)C1 + water (O) ⇌ CC(=O)C1CCC(CC(C)(O)O)C1: hydration of the carbonyl group; -17.6
CC(=O)CC1CCC(CC#N)C1 + hydroxylamine (NO) ⇌ CC(CC1CCC(CC#N)C1)=NO + water (O): oxime formation; -41.9
CC(=O)CC1CCC(CC#N)C1 + methylamine (CN) ⇌ CN=C(C)CC1CCC(CC#N)C1 + water (O): imine formation with methylamine; -0.1
CC(=O)CC1CCC(CC#N)C1 + water (O) ⇌ CC(=O)CC1CCC(CC(N)=O)C1: addition of water to the C≡N bond; -67.0
CC(=O)CC1CCC(CC#N)C1 + chlorine (ClCl) ⇌ CC(=O)CC1CCC(Cl)(CC#N)C1 + hydrogen chloride (Cl): chlorination of a saturated carbon; -133.2
CC(=O)CC1CCC(CC#N)C1 + methanol (CO) ⇌ COC(C)(O)CC1CCC(CC#N)C1: addition of methanol to the carbonyl group; -29.3
CC(=O)CC1CCC(CC#N)C1 + methane (C) ⇌ acetone (CC(C)=O) + CC1CCC(CC#N)C1: exchange of groups with methane; 13.3
CC(=O)CC1CCC(CC#N)C1 + hydrogen cyanide (C#N) ⇌ CC(O)(C#N)CC1CCC(CC#N)C1: addition of hydrogen cyanide to the carbonyl group; -42.0
CC(=O)CC1CCC(CC#N)C1 + hydrogen ([H][H]) ⇌ CC(O)CC1CCC(CC#N)C1: hydrogenation of the C=O bond; -54.5
(2-oxopropyl)cyclopentane (CC(=O)CC1CCCC1) + methanol (CO) ⇌ COC(C)(O)CC1CCCC1: addition of methanol to the carbonyl group; -30.9
(2-oxopropyl)cyclopentane (CC(=O)CC1CCCC1) + methane (C) ⇌ acetaldehyde (CC=O) + ethylcyclopentane (CCC1CCCC1): exchange of groups with methane; 42.2
(2-oxopropyl)cyclopentane (CC(=O)CC1CCCC1) + water (O) ⇌ CC(O)(O)CC1CCCC1: hydration of the carbonyl group; -17.3
(2-oxopropyl)cyclopentane (CC(=O)CC1CCCC1) + hydroxylamine (NO) ⇌ CC(CC1CCCC1)=NO + water (O): oxime formation; -44.6
(2-oxopropyl)cyclopentane (CC(=O)CC1CCCC1) + hydrogen cyanide (C#N) ⇌ CC(O)(C#N)CC1CCCC1: addition of hydrogen cyanide to the carbonyl group; -40.9
(2-oxopropyl)cyclopentane (CC(=O)CC1CCCC1) + chlorine (ClCl) ⇌ O=C(CCl)CC1CCCC1 + hydrogen chloride (Cl): chlorination of a saturated carbon; -105.1
(2-oxopropyl)cyclopentane (CC(=O)CC1CCCC1) + chlorine (ClCl) ⇌ CC(=O)CC1CCCC1Cl + hydrogen chloride (Cl): chlorination of a saturated carbon; -140.1
(2-oxopropyl)cyclopentane (CC(=O)CC1CCCC1) + hydrogen ([H][H]) ⇌ CC(O)CC1CCCC1: hydrogenation of the C=O bond; -54.9